## Computed enthalpies of homolysis of [N-]=[N+]=CC1CO1 (isolated molecules, 298.15 K, from a machine-learned potential, ±0.4 kcal/mol)

bond	radicals formed	enthalpy of homolysis (kcal/mol)
C-H	[N-]=[N+]=C[C]1CO1 + [H] (hydrogen atom)	82.7
C-C	[CH]=[N+]=[N-] + [CH]1CO1	92.8
C-H	[N-]=[N+]=[C]C1CO1 + [H] (hydrogen atom)	96.9
C-H	[N-]=[N+]=CC1[CH]O1 + [H] (hydrogen atom)	102.3